**Bond strengths (calculated, gas phase, 298.15 K, some bonds left out, ±0.6 kcal/mol)**

O=C(Cc1ccccn1)c1ccc2[nH]nnc2n1

bond: radicals formed; bond dissociation enthalpy (kcal/mol)
- C-C: O=[C]c1ccc2[nH]nnc2n1 + [CH2]c1ccccn1; 77.7
- C-H: O=C([CH]c1ccccn1)c1ccc2[nH]nnc2n1 + hydrogen atom ([H]); 85.1
- C-C: [CH2]C(=O)c1ccc2[nH]nnc2n1 + [c]1ccccn1; 92.7
- C-C: O=[C]Cc1ccccn1 + [c]1ccc2[nH]nnc2n1; 95.8
- N-H: O=C(Cc1ccccn1)c1ccc2c(n1)N=N[N]2 + hydrogen atom ([H]); 106.0
- C-H: O=C(Cc1ccc[c]n1)c1ccc2[nH]nnc2n1 + hydrogen atom ([H]); 107.5
- C-H: O=C(Cc1c[c]ccn1)c1ccc2[nH]nnc2n1 + hydrogen atom ([H]); 112.1
- C-H: O=C(Cc1ccccn1)c1c[c]c2[nH]nnc2n1 + hydrogen atom ([H]); 112.9
- C-H: O=C(Cc1[c]cccn1)c1ccc2[nH]nnc2n1 + hydrogen atom ([H]); 113.2
- C-H: O=C(Cc1cc[c]cn1)c1ccc2[nH]nnc2n1 + hydrogen atom ([H]); 113.6
- C-H: O=C(Cc1ccccn1)c1[c]cc2[nH]nnc2n1 + hydrogen atom ([H]); 115.9

O=C(Cc1ccn(C#Cc2ccccc2)n1)C1CCSCS1

- C-C: O=[C]C1CCSCS1 + [CH2]c1ccn(C#Cc2ccccc2)n1; 74.5
- C-C: O=[C]Cc1ccn(C#Cc2ccccc2)n1 + [CH]1CCSCS1; 77.7
- C-H: O=C([CH]c1ccn(C#Cc2ccccc2)n1)C1CCSCS1 + hydrogen atom ([H]); 83.3
- C-H: O=C(Cc1ccn(C#Cc2ccccc2)n1)C1CCS[CH]S1 + hydrogen atom ([H]); 89.7
- C-H: O=C(Cc1ccn(C#Cc2ccccc2)n1)C1C[CH]SCS1 + hydrogen atom ([H]); 94.1
- C-H: O=C(Cc1ccn(C#Cc2ccccc2)n1)C1[CH]CSCS1 + hydrogen atom ([H]); 96.8
- C-C: [CH2]C(=O)C1CCSCS1 + C(#Cn1cc[c]n1)c1ccccc1; 103.2
- C-H: O=C(Cc1ccn(C#Cc2c[c]ccc2)n1)C1CCSCS1 + hydrogen atom ([H]); 112.8
- C-H: O=C(Cc1ccn(C#Cc2cc[c]cc2)n1)C1CCSCS1 + hydrogen atom ([H]); 113.1
- C-H: O=C(Cc1ccn(C#Cc2[c]cccc2)n1)C1CCSCS1 + hydrogen atom ([H]); 114.1
- C-N: O=C(CC1=N[N]C=C1)C1CCSCS1 + [C]#Cc1ccccc1; 116.0
- C-H: O=C(Cc1c[c]n(C#Cc2ccccc2)n1)C1CCSCS1 + hydrogen atom ([H]); 119.9
- C-H: O=C(Cc1[c]cn(C#Cc2ccccc2)n1)C1CCSCS1 + hydrogen atom ([H]); 121.0
- C-C: [C]#Cn1ccc(CC(=O)C2CCSCS2)n1 + phenyl radical ([c]1ccccc1); 131.9

O=C(Cc1ccncn1)C12CCCCC1CC2

- C-C: O=[C]C12CCCCC1CC2 + [CH2]c1ccncn1; 73.6
- C-C: O=[C]Cc1ccncn1 + C1CCC2CC[C]2C1; 86.2
- C-H: O=C([CH]c1ccncn1)C12CCCCC1CC2 + hydrogen atom ([H]); 86.8
- C-C: [CH2]C(=O)C12CCCCC1CC2 + [c]1ccncn1; 94.0
- C-H: O=C(Cc1ccncn1)C12[CH]CCCC1CC2 + hydrogen atom ([H]); 97.1
- C-H: O=C(Cc1ccncn1)C12CCC[CH]C1CC2 + hydrogen atom ([H]); 97.2
- C-H: O=C(Cc1ccncn1)C12CCCC[C]1CC2 + hydrogen atom ([H]); 97.7
- C-H: O=C(Cc1ccncn1)C12CC[CH]CC1CC2 + hydrogen atom ([H]); 98.9
- C-H: O=C(Cc1ccncn1)C12C[CH]CCC1CC2 + hydrogen atom ([H]); 99.2
- C-H: O=C(Cc1ccncn1)C12C[CH]C1CCCC2 + hydrogen atom ([H]); 101.1
- C-H: O=C(Cc1ccncn1)C12[CH]CC1CCCC2 + hydrogen atom ([H]); 101.5
- C-H: O=C(Cc1c[c]ncn1)C12CCCCC1CC2 + hydrogen atom ([H]); 107.2
- C-H: O=C(Cc1ccn[c]n1)C12CCCCC1CC2 + hydrogen atom ([H]); 108.6
- C-H: O=C(Cc1[c]cncn1)C12CCCCC1CC2 + hydrogen atom ([H]); 114.8

O=C(Cc1cnccn1)c1cccnn1

- C-C: O=[C]c1cccnn1 + [CH2]c1cnccn1; 77.2
- C-H: O=C([CH]c1cnccn1)c1cccnn1 + hydrogen atom ([H]); 85.3
- C-C: [CH2]C(=O)c1cccnn1 + [c]1cnccn1; 92.5
- C-C: O=[C]Cc1cnccn1 + [c]1cccnn1; 95.9
- C-H: O=C(Cc1[c]nccn1)c1cccnn1 + hydrogen atom ([H]); 107.3
- C-H: O=C(Cc1cnc[c]n1)c1cccnn1 + hydrogen atom ([H]); 107.6
- C-H: O=C(Cc1cn[c]cn1)c1cccnn1 + hydrogen atom ([H]); 108.1
- C-H: O=C(Cc1cnccn1)c1cc[c]nn1 + hydrogen atom ([H]); 109.4
- C-H: O=C(Cc1cnccn1)c1c[c]cnn1 + hydrogen atom ([H]); 111.8
- C-H: O=C(Cc1cnccn1)c1[c]ccnn1 + hydrogen atom ([H]); 113.9

O=C(Cc1cncnn1)Oc1ccccc1

- C-O: O=[C]Cc1cncnn1 + phenoxy radical ([O]c1ccccc1); 77.0
- C-H: O=C([CH]c1cncnn1)Oc1ccccc1 + hydrogen atom ([H]); 87.5
- C-C: [CH2]C(=O)Oc1ccccc1 + [c]1cncnn1; 97.0
- C-O: [O]C(=O)Cc1cncnn1 + phenyl radical ([c]1ccccc1); 101.9
- C-H: O=C(Cc1[c]ncnn1)Oc1ccccc1 + hydrogen atom ([H]); 105.4
- C-H: O=C(Cc1cn[c]nn1)Oc1ccccc1 + hydrogen atom ([H]); 110.6
- C-H: O=C(Cc1cncnn1)Oc1c[c]ccc1 + hydrogen atom ([H]); 113.1
- C-H: O=C(Cc1cncnn1)Oc1cc[c]cc1 + hydrogen atom ([H]); 113.5
- C-H: O=C(Cc1cncnn1)Oc1[c]cccc1 + hydrogen atom ([H]); 114.0

O=C(Cc1nc(F)c(CCO)cc1OC(F)(F)F)C1CCOCN1

- C-C: O=[C]C1CCOCN1 + [CH2]c1nc(F)c(CCO)cc1OC(F)(F)F; 74.5
- C-C: [CH2]c1cc(OC(F)(F)F)c(CC(=O)C2CCOCN2)nc1F + [CH2]O; 75.6
- C-O: [O]c1cc(CCO)c(F)nc1CC(=O)C1CCOCN1 + F[C](F)F; 79.4
- C-C: O=[C]Cc1nc(F)c(CCO)cc1OC(F)(F)F + [CH]1CCOCN1; 81.1
- C-H: O=C([CH]c1nc(F)c(CCO)cc1OC(F)(F)F)C1CCOCN1 + hydrogen atom ([H]); 90.2
- C-H: O=C(Cc1nc(F)c(C[CH]O)cc1OC(F)(F)F)C1CCOCN1 + hydrogen atom ([H]); 95.3
- C-H: O=C(Cc1nc(F)c([CH]CO)cc1OC(F)(F)F)C1CCOCN1 + hydrogen atom ([H]); 95.5
- C-O: [CH2]Cc1cc(OC(F)(F)F)c(CC(=O)C2CCOCN2)nc1F + hydroxyl radical ([OH]); 95.5
- C-H: O=C(Cc1nc(F)c(CCO)cc1OC(F)(F)F)C1C[CH]OCN1 + hydrogen atom ([H]); 95.9
- C-C: [CH2]C(=O)C1CCOCN1 + OCCc1cc(OC(F)(F)F)[c]nc1F; 96.8
- C-H: O=C(Cc1nc(F)c(CCO)cc1OC(F)(F)F)C1CCO[CH]N1 + hydrogen atom ([H]); 96.8
- N-H: O=C(Cc1nc(F)c(CCO)cc1OC(F)(F)F)C1CCOC[N]1 + hydrogen atom ([H]); 98.5
- C-H: O=C(Cc1nc(F)c(CCO)cc1OC(F)(F)F)C1[CH]COCN1 + hydrogen atom ([H]); 101.5
- O-H: [O]CCc1cc(OC(F)(F)F)c(CC(=O)C2CCOCN2)nc1F + hydrogen atom ([H]); 105.8
- C-C: O=C(Cc1nc(F)[c]cc1OC(F)(F)F)C1CCOCN1 + [CH2]CO; 107.7
- C-O: O=C(Cc1[c]cc(CCO)c(F)n1)C1CCOCN1 + [O]C(F)(F)F; 110.3
- C-H: O=C(Cc1nc(F)c(CCO)[c]c1OC(F)(F)F)C1CCOCN1 + hydrogen atom ([H]); 115.7
- C-F: O=C(Cc1n[c]c(CCO)cc1OC(F)(F)F)C1CCOCN1 + fluorine atom ([F]); 126.4
- C-F: O=C(Cc1nc(F)c(CCO)cc1O[C](F)F)C1CCOCN1 + fluorine atom ([F]); 128.1

O=C(Cc1nc[nH]n1)C1CCCCC1

- C-C: O=[C]C1CCCCC1 + [CH2]c1nc[nH]n1; 74.3
- C-C: O=[C]Cc1nc[nH]n1 + [CH]1CCCCC1; 84.1
- C-H: O=C([CH]c1nc[nH]n1)C1CCCCC1 + hydrogen atom ([H]); 87.5
- C-H: O=C(Cc1nc[nH]n1)[C]1CCCCC1 + hydrogen atom ([H]); 88.8
- C-H: O=C(Cc1nc[nH]n1)C1C[CH]CCC1 + hydrogen atom ([H]); 98.9
- C-H: O=C(Cc1nc[nH]n1)C1CC[CH]CC1 + hydrogen atom ([H]); 99.1
- C-H: O=C(Cc1nc[nH]n1)C1[CH]CCCC1 + hydrogen atom ([H]); 99.7
- C-C: [CH2]C(=O)C1CCCCC1 + [c]1nc[nH]n1; 105.7
- N-H: O=C(CC1=N[N]C=N1)C1CCCCC1 + hydrogen atom ([H]); 106.3
- C-H: O=C(Cc1n[c][nH]n1)C1CCCCC1 + hydrogen atom ([H]); 118.2